**Bonds broken and formed, calculated (gas phase, 298.15 K, bond dissociation enthalpies in kJ/mol, ±2 kJ/mol)**

O=[N+]([O-])C1CCCC1Cl + CCl (chloromethane) -> CC1CCCC1[N+](=O)[O-] + ClCl (chlorine)
Broken: C-Cl in O=[N+]([O-])C1CCCC1Cl 338.0, C-Cl in CCl (chloromethane) 349.7
Formed: C-C in CC1CCCC1[N+](=O)[O-] 364.3, Cl-Cl in ClCl (chlorine) 242.0
ΔH = 687.7 - 606.3 = 81.4 kJ/mol

FC=CCC1CC1 + F (hydrogen fluoride) -> FC=CCF + C1CC1 (cyclopropane)
Broken: C-C in FC=CCC1CC1 350.8, F-H in F (hydrogen fluoride) 570.3
Formed: C-F in FC=CCF 404.5, C-H in C1CC1 (cyclopropane) 454.7
ΔH = 921.1 - 859.2 = 61.9 kJ/mol

CCc1cccc(CCC=O)c1 + CCl (chloromethane) -> CCCc1cccc(CC)c1 + O=CCl
Broken: C-C in CCc1cccc(CCC=O)c1 352.4, C-Cl in CCl (chloromethane) 349.7
Formed: C-C in CCCc1cccc(CC)c1 376.5, C-Cl in O=CCl 347.1
ΔH = 702.1 - 723.6 = -21.5 kJ/mol

CCC1OC1C(=O)OC + F (hydrogen fluoride) -> COC(=O)C1OC1CF + C (methane)
Broken: C-C in CCC1OC1C(=O)OC 367.9, F-H in F (hydrogen fluoride) 570.3
Formed: C-F in COC(=O)C1OC1CF 452.7, C-H in C (methane) 438.0
ΔH = 938.2 - 890.7 = 47.5 kJ/mol